Computed electron affinities of radicals (gas phase, 298.15 K, ±2 kJ/mol)

radical: anion, electron affinity (kJ/mol)
C=CCC([NH])CC(C)(C)C: C=CCC([NH-])CC(C)(C)C, 112